Electron affinities of radicals (calculated, isolated molecules, 298.15 K, ±0.4 kcal/mol)

radical: anion | electron affinity (kcal/mol)
- [CH2]C(=O)OOCP(C)C: [CH2-]C(=O)OOCP(C)C | 49.5
- [CH2]C(=O)OOCO: [CH2-]C(=O)OOCO | 58.1
- CC(=O)OOC[O]: CC(=O)OOC[O-] | 70.5